**Acidities (computed, gas phase, 298.15 K, from a machine-learned potential, ±0.5 kcal/mol)**

CNCc1nnno1

{"ion_formed": "C[N-]Cc1nnno1", "atom": "N", "deprotonation_enthalpy_kcal_per_mol": 373.1}

CCc1csc(CO)n1

{"ion_formed": "CCc1csc(C[O-])n1", "atom": "O", "deprotonation_enthalpy_kcal_per_mol": 363.1}

ClC1=NNCC1

{"ion_formed": "ClC1=N[N-]CC1", "atom": "N", "deprotonation_enthalpy_kcal_per_mol": 365.3}

CS(=O)CC=O

{"ion_formed": "CS(=O)[CH-]C=O", "atom": "C", "deprotonation_enthalpy_kcal_per_mol": 339.9}
{"ion_formed": "[CH2-]S(=O)CC=O", "atom": "C", "deprotonation_enthalpy_kcal_per_mol": 365.5}

CC(=O)CNCCN

{"ion_formed": "CC(=O)[CH-]NCCN", "atom": "C", "deprotonation_enthalpy_kcal_per_mol": 357.1}
{"ion_formed": "[CH2-]C(=O)CNCCN", "atom": "C", "deprotonation_enthalpy_kcal_per_mol": 361.5}
{"ion_formed": "CC(=O)C[N-]CCN", "atom": "N", "deprotonation_enthalpy_kcal_per_mol": 376.8}
{"ion_formed": "CC(=O)CNCC[NH-]", "atom": "N", "deprotonation_enthalpy_kcal_per_mol": 385.4}

CCC(=O)OCC(C)C

{"ion_formed": "C[CH-]C(=O)OCC(C)C", "atom": "C", "deprotonation_enthalpy_kcal_per_mol": 371.8}

CC(=O)C(O)C(C)=O

{"ion_formed": "CC(=O)[C-](O)C(C)=O", "atom": "C", "deprotonation_enthalpy_kcal_per_mol": 339.2}
{"ion_formed": "[CH2-]C(=O)C(O)C(C)=O", "atom": "C", "deprotonation_enthalpy_kcal_per_mol": 349.2}
{"ion_formed": "CC(=O)C([O-])C(C)=O", "atom": "O", "deprotonation_enthalpy_kcal_per_mol": 358.5}